## Vibrations of CC(C)(C)OCOC(=O)O/N=C(/CN)Nc1nc[nH]n1, C10H18N6O4, calculated (gas phase, harmonic)

Frequencies (harmonic, cm-1): 8, 21, 25, 36, 48, 68, 72, 95, 137, 144, 171, 201, 209, 228, 240, 284, 302, 306, 321, 333, 349, 368, 391, 399, 416, 428, 466, 481, 525, 533, 593, 606, 634, 670, 685, 726, 749, 757, 788, 802, 861, 868, 873, 897, 918, 932, 941, 955, 966, 980, 996, 1035, 1048, 1055, 1061, 1109, 1122, 1176, 1185, 1194, 1200, 1227, 1278, 1289, 1300, 1305, 1344, 1352, 1370, 1390, 1404, 1406, 1426, 1430, 1447, 1451, 1480, 1482, 1493, 1497, 1499, 1508, 1509, 1520, 1534, 1536, 1612, 1650, 1702, 1833, 3036, 3038, 3045, 3084, 3095, 3113, 3118, 3122, 3128, 3131, 3136, 3138, 3168, 3276, 3507, 3601, 3603, 3683
Zero-point energy: 194.8 kcal/mol
Entropy at 298.15 K (vibrations below 60 cm^-1 counted as 60): 621.2 J/(mol K)
Rotational constants (GHz): 0.747, 0.141, 0.127